Enthalpies of homolysis (calculated, gas phase, 298.15 K, ±2 kJ/mol):

**SCN=CCc1ccccc1**

bond: radicals formed | enthalpy of homolysis (kJ/mol)
- C-S: [SH] (sulfanyl radical) + [CH2]N=CCc1ccccc1 | 263.5
- C-N: [CH2]S + [N]=CCc1ccccc1 | 288.0
- C-C: [CH]=NCS + [CH2]c1ccccc1 (benzyl radical) | 331.5
- C-C: [CH2]C=NCS + [c]1ccccc1 (phenyl radical) | 383.1
- S-H: [S]CN=CCc1ccccc1 + [H] (hydrogen atom) | 365.7
- C-H: S[CH]N=CCc1ccccc1 + [H] (hydrogen atom) | 352.0
- C-H: SCN=[C]Cc1ccccc1 + [H] (hydrogen atom) | 409.7
- C-H: SCN=C[CH]c1ccccc1 + [H] (hydrogen atom) | 349.9
- C-H: SCN=CCc1[c]cccc1 + [H] (hydrogen atom) | 471.1
- C-H: SCN=CCc1c[c]ccc1 + [H] (hydrogen atom) | 471.0
- C-H: SCN=CCc1cc[c]cc1 + [H] (hydrogen atom) | 472.4

**C#CCCCCCBr**

- C-C: [C]#C + [CH2]CCCCBr | 523.6
- C-C: C#C[CH2] + [CH2]CCCBr | 327.6
- C-C: C#CC[CH2] + [CH2]CCBr | 377.5
- C-C: C#CCC[CH2] + [CH2]CBr | 364.9
- C-C: C#CCCC[CH2] + [CH2]Br | 375.2
- C-Br: C#CCCCC[CH2] + [Br] (bromine atom) | 298.2
- C-H: [C]#CCCCCCBr + [H] (hydrogen atom) | 557.4
- C-H: C#C[CH]CCCCBr + [H] (hydrogen atom) | 369.9
- C-H: C#CC[CH]CCCBr + [H] (hydrogen atom) | 416.4
- C-H: C#CCC[CH]CCBr + [H] (hydrogen atom) | 416.6
- C-H: C#CCCC[CH]CBr + [H] (hydrogen atom) | 401.0
- C-H: C#CCCCC[CH]Br + [H] (hydrogen atom) | 412.6